Conformers, computed (gas phase, atoms numbered as in the SMILES, hydrogens last, ±0.004 eV):

**CO[C@@H]1C[C@@H]2C[C@@H](CN[C@H]3CCCO3)[C@H]([C@H](O)S(C)(=O)=O)[C@H]2O1**

conformer	shape	energy above the lowest (eV)
1	C1-O2-C3-C4 -177°; C6-C7-C8-N9 -179°; C7-C8-N9-C10 83°; C8-N9-C10-C11 63°; C7-C15-C16-O17 75°; hydrogen bond O17-H···N9 1.82 Å	0.000
2	C1-O2-C3-C4 -176°; C6-C7-C8-N9 55°; C7-C8-N9-C10 165°; C8-N9-C10-C11 -73°; C7-C15-C16-O17 -169°; hydrogen bond O17-H···O23 2.19 Å	0.021
3	C1-O2-C3-C4 -177°; C6-C7-C8-N9 -176°; C7-C8-N9-C10 -166°; C8-N9-C10-C11 85°; C7-C15-C16-O17 73°; hydrogen bond O17-H···N9 1.81 Å	0.068
4	C1-O2-C3-C4 68°; C6-C7-C8-N9 -177°; C7-C8-N9-C10 81°; C8-N9-C10-C11 69°; C7-C15-C16-O17 72°; hydrogen bond O17-H···N9 1.80 Å	0.089
5	C1-O2-C3-C4 -174°; C6-C7-C8-N9 176°; C7-C8-N9-C10 67°; C8-N9-C10-C11 102°; C7-C15-C16-O17 -106°; hydrogen bond N9-H···O21 2.12 Å	0.138

**CO[C@@H]1C[C@@H]2C[C@H](CN[C@H]3CCCO3)[C@H]([C@@H](O)S(C)(=O)=O)[C@H]2O1**

conformer	shape	energy above the lowest (eV)
1	C1-O2-C3-C4 -176°; C6-C7-C8-N9 178°; C7-C8-N9-C10 -166°; C8-N9-C10-C11 173°; C7-C15-C16-O17 -49°; hydrogen bond N9-H···O21 2.13 Å; hydrogen bond O17-H···N9 1.69 Å	0.000
2	C1-O2-C3-C4 -74°; C6-C7-C8-N9 -54°; C7-C8-N9-C10 -156°; C8-N9-C10-C11 -62°; C7-C15-C16-O17 -60°; hydrogen bond O17-H···O14 1.79 Å	0.290
3	C1-O2-C3-C4 -172°; C6-C7-C8-N9 57°; C7-C8-N9-C10 97°; C8-N9-C10-C11 -68°; C7-C15-C16-O17 57°; hydrogen bond O17-H···O21 2.09 Å	0.346
4	C1-O2-C3-C4 179°; C6-C7-C8-N9 57°; C7-C8-N9-C10 -175°; C8-N9-C10-C11 -179°; C7-C15-C16-O17 69°	0.352
5	C1-O2-C3-C4 179°; C6-C7-C8-N9 173°; C7-C8-N9-C10 -58°; C8-N9-C10-C11 -175°; C7-C15-C16-O17 78°	0.393

**CO[C@@H]1C[C@@H]2C[C@@](CO)(C(F)F)C[C@H]2CC[C@@H]1[Si](C)(C)C**

conformer	shape	energy above the lowest (eV)
1	C1-O2-C3-C4 -78°; C6-C7-C8-O9 58°; C7-C8-O9-H33 177°; C6-C7-C10-F11 173°; C16-C17-Si18-C19 37°	0.000
2	C1-O2-C3-C4 -77°; C6-C7-C8-O9 58°; C7-C8-O9-H33 176°; C6-C7-C10-F11 174°; C16-C17-Si18-C19 -68°	0.021
3	C1-O2-C3-C4 -81°; C6-C7-C8-O9 179°; C7-C8-O9-H33 -174°; C6-C7-C10-F11 53°; C16-C17-Si18-C19 65°	0.025
4	C1-O2-C3-C4 -79°; C6-C7-C8-O9 -171°; C7-C8-O9-H33 -52°; C6-C7-C10-F11 177°; C16-C17-Si18-C19 -80°	0.028
5	C1-O2-C3-C4 -76°; C6-C7-C8-O9 -60°; C7-C8-O9-H33 -64°; C6-C7-C10-F11 53°; C16-C17-Si18-C19 51°	0.078